# Calculated conformers (isolated molecules, atoms numbered as in the SMILES, hydrogens last, ±0.1 kcal/mol)

## N#Cc1nccc(S(=O)(=O)[C@]23CCN(CC=O)CC[C@@H]2C3)n1

conformer: shape | relative energy (kcal/mol)
- 1: C6-C7-S8-O9 111°; C7-S8-C11-C12 -98°; C13-N14-C15-C16 -161°; N14-C15-C16-O17 -143° | 0.00
- 2: C6-C7-S8-O9 -128°; C7-S8-C11-C12 49°; C13-N14-C15-C16 67°; N14-C15-C16-O17 -2° | 0.13
- 3: C6-C7-S8-O9 -22°; C7-S8-C11-C12 -97°; C13-N14-C15-C16 -64°; N14-C15-C16-O17 147° | 1.18
- 4: C6-C7-S8-O9 109°; C7-S8-C11-C12 -91°; C13-N14-C15-C16 -67°; N14-C15-C16-O17 -2° | 1.21
- 5: C6-C7-S8-O9 -20°; C7-S8-C11-C12 -90°; C13-N14-C15-C16 -68°; N14-C15-C16-O17 147° | 1.59

## N#Cc1nccc(S(=O)(=O)N(B(O)O)c2ccsc2)n1

- 1: C6-C7-S8-O9 117°; C7-S8-N11-B12 -104°; S8-N11-B12-O13 -9°; N11-B12-O13-H23 3°; N11-B12-O14-H24 179°; hydrogen bond O13-H···O9 1.87 Å | 0.00
- 2: C6-C7-S8-O9 118°; C7-S8-N11-B12 -102°; S8-N11-B12-O13 173°; N11-B12-O13-H23 178°; N11-B12-O14-H24 2°; hydrogen bond O14-H···O9 1.87 Å | 0.05
- 3: C6-C7-S8-O9 -15°; C7-S8-N11-B12 -99°; S8-N11-B12-O13 -9°; N11-B12-O13-H23 1°; N11-B12-O14-H24 178°; hydrogen bond O13-H···O10 1.88 Å | 0.06
- 4: C6-C7-S8-O9 -20°; C7-S8-N11-B12 -101°; S8-N11-B12-O13 174°; N11-B12-O13-H23 -3°; N11-B12-O14-H24 1°; hydrogen bond O14-H···O10 1.89 Å | 1.89
- 5: C6-C7-S8-O9 -19°; C7-S8-N11-B12 -108°; S8-N11-B12-O13 178°; N11-B12-O13-H23 0°; N11-B12-O14-H24 1°; hydrogen bond O14-H···O10 1.88 Å | 2.12

## N#Cc1nccc(S(=O)(=O)N[C@H]2CN[C@H]3CCCCC[C@H]32)n1

- 1: C6-C7-S8-O9 -19°; C7-S8-N11-C12 -79°; S8-N11-C12-C13 125° | 0.00
- 2: C6-C7-S8-O9 -115°; C7-S8-N11-C12 97°; S8-N11-C12-C13 98° | 0.55
- 3: C6-C7-S8-O9 -18°; C7-S8-N11-C12 -79°; S8-N11-C12-C13 124° | 2.13
- 4: C6-C7-S8-O9 -103°; C7-S8-N11-C12 -69°; S8-N11-C12-C13 119° | 2.44

## N#Cc1nccc(S(=O)(=O)N[C@H]2CN[C@@H]3CCCCC[C@H]32)n1

- 1: C6-C7-S8-O9 -117°; C7-S8-N11-C12 74°; S8-N11-C12-C13 129° | 0.00
- 2: C6-C7-S8-O9 31°; C7-S8-N11-C12 -67°; S8-N11-C12-C13 119° | 1.03
- 3: C6-C7-S8-O9 -22°; C7-S8-N11-C12 -84°; S8-N11-C12-C13 140° | 1.28
- 4: C6-C7-S8-O9 19°; C7-S8-N11-C12 82°; S8-N11-C12-C13 101° | 1.33
- 5: C6-C7-S8-O9 -18°; C7-S8-N11-C12 -92°; S8-N11-C12-C13 147° | 1.40

## N#Cc1ncccc1/C=N/O

- 1: C7-C8-C9-N10 1°; C9-N10-O11-H16 180° | 0.00
- 2: C7-C8-C9-N10 -179°; C9-N10-O11-H16 180° | 3.20

## N#Cc1ncccc1/C=N\O

- 1: C7-C8-C9-N10 -11°; C9-N10-O11-H16 -178° | 0.00
- 2: C7-C8-C9-N10 -122°; C9-N10-O11-H16 -175° | 2.35